# Enthalpies of isomers (calculated, gas phase, 298.15 K)

## C11H19F3N4O2S (±1.3 kJ/mol)

isomer,relative enthalpy (kJ/mol)
CO[C@H]1[C@H](NC(=O)N[C@H]2CCSCCCN2)[N@@]1C(F)(F)F,27
CO[C@H]1[C@H](NC(=O)N[C@@H]2CCSCCCN2)[N@]1C(F)(F)F,22
CO[C@H]1[C@H](NC(=O)N[C@H]2CCSCCCN2)[N@]1C(F)(F)F,15
CO[C@H]1[C@@H](NC(=O)N[C@H]2CCSCCCN2)[N@]1C(F)(F)F,0

## C14H26N3PS (±1.2 kJ/mol)

isomer,relative enthalpy (kJ/mol)
CP(C)[C@H]1CSC[C@H](C#N)[C@H](N[C@@H]2CCCCN2)C1,12
CP(C)[C@H]1CSC[C@@H](C#N)[C@H](N[C@H]2CCCCN2)C1,8
CP(C)[C@H]1CSC[C@H](C#N)[C@@H](N[C@@H]2CCCCN2)C1,5
CP(C)[C@H]1CSC[C@H](C#N)[C@H](N[C@H]2CCCCN2)C1,0

## C16H26N6O2 (±1.4 kJ/mol)

isomer,relative enthalpy (kJ/mol)
C=C[C@H]1CCN([C@@H](OCC)N(CNC(N)=O)c2ccnc(C)n2)C1,5
C=C[C@H]1CCN([C@H](OCC)N(CNC(N)=O)c2ccnc(C)n2)C1,0

## C6H10F2N4 (±2 kJ/mol)

isomer,relative enthalpy (kJ/mol)
CC(C)(C)C(F)(F)n1ncnn1,120
CCCc1nc(N)nn1C(F)F,0

## C9H13F3O (±1 kJ/mol)

isomer,relative enthalpy (kJ/mol)
FC(F)(F)O[C@H]1CC[C@@H](C2CC2)C1,2
FC(F)(F)O[C@H]1CC[C@H](C2CC2)C1,0

## C14H23FN4O3 (±1.3 kJ/mol)

isomer,relative enthalpy (kJ/mol)
O=C(O[C@H]1CC[C@]2(F)CNCN[C@H]2N1)[C@]12COC[C@@H]1CCN2,65
O=C(O[C@H]1CC[C@]2(F)CNCN[C@H]2N1)[C@@]12COC[C@H]1CCN2,63
O=C(O[C@H]1CC[C@@]2(F)CNCN[C@H]2N1)[C@]12COC[C@H]1CCN2,29
O=C(O[C@H]1CC[C@]2(F)CNCN[C@@H]2N1)[C@@]12COC[C@@H]1CCN2,0